Bonds broken and formed, calculated (gas phase, 298.15 K, bond dissociation enthalpies in kJ/mol, from a machine-learned potential, ±2 kJ/mol)

N#CC1CCCC(S)C1 + Br → N#CC1CCCC(Br)C1 + S; broken C-S in N#CC1CCCC(S)C1 311, Br-H in Br 365; formed C-Br in N#CC1CCCC(Br)C1 298, S-H in S 380; ΔH 676 - 678 = -2 kJ/mol

NC1CCCC(CO)C1 + ClCl → NC1CC(Cl)CC(CO)C1 + Cl; broken C-H in NC1CCCC(CO)C1 412, Cl-Cl in ClCl 242; formed C-Cl in NC1CC(Cl)CC(CO)C1 356, H-Cl in Cl 431; ΔH 654 - 787 = -133 kJ/mol

NC1CCCC(Cl)C1 + N → NC1CC(N)CC(Cl)C1 + [H][H]; broken C-H in NC1CCCC(Cl)C1 414, N-H in N 449; formed C-N in NC1CC(N)CC(Cl)C1 360, H-H in [H][H] 435; ΔH 863 - 795 = 68 kJ/mol

NC1CCCC(N)C1 + [H][H] → N + NC1CCCCC1; broken N-C in NC1CCCC(N)C1 361, H-H in [H][H] 435; formed N-H in N 449, C-H in NC1CCCCC1 414; ΔH 796 - 863 = -67 kJ/mol